# Enthalpies of isomers, computed (gas phase, 298.15 K)

## C5H9F3O3S (±0.01 eV)

| isomer | enthalpy above the lowest of these (eV) |
| --- | --- |
| C[S@](=O)C[C@H](O)[C@@H](O)C(F)(F)F | 0.000 |
| C[S@](=O)C[C@@H](O)[C@@H](O)C(F)(F)F | 0.039 |
| C[S@](=O)C[C@@H](O)[C@H](O)C(F)(F)F | 0.031 |
| C[S@](=O)C[C@H](O)[C@H](O)C(F)(F)F | 0.009 |

## C11H16NP (±0.02 eV)

| isomer | enthalpy above the lowest of these (eV) |
| --- | --- |
| Nc1ccc(C[P@H]C2CCC2)cc1 | 1.151 |
| CP(C)C(=N)CCc1ccccc1 | 0.517 |
| Nc1ccc([P@H]CC2CCC2)cc1 | 1.133 |
| CP(C)c1cccc2c1NCCC2 | 0.000 |

## C7H12O3Si (±0.009 eV)

| isomer | enthalpy above the lowest of these (eV) |
| --- | --- |
| O[C@@H](C[SiH3])[C@H](O)c1ccco1 | 0.019 |
| O[C@H](C[SiH3])[C@H](O)c1ccco1 | 0.000 |